# Geometry (calculated, isolated molecules, Å, at the energy minimum)

## CC(C)c1nccnc1C[C@@H]1CC[C@@H]2CCCO[C@H]2C1, C17H26N2O

46
CC(C)c1nccnc1C[C@@H]1CC[C@@H]2CCCO[C@H]2C1 C17H26N2O
C -3.43 -1.89 2.26
C -2.05 -1.70 1.62
C -1.56 -2.99 0.98
C -1.07 -1.22 2.67
N -0.79 -2.09 3.64
C 0.07 -1.71 4.58
C 0.65 -0.45 4.56
N 0.37 0.44 3.61
C -0.49 0.06 2.65
C -0.76 1.06 1.56
C 0.01 0.75 0.28
C 1.51 0.99 0.43
C 2.27 0.48 -0.81
C 1.42 0.51 -2.09
C 2.28 0.57 -3.34
C 1.41 0.75 -4.58
C 0.50 1.95 -4.39
O -0.31 1.80 -3.23
C 0.46 1.70 -2.05
C -0.52 1.60 -0.88
H -4.14 -2.24 1.51
H -3.80 -0.96 2.68
H -3.37 -2.64 3.05
H -2.13 -0.94 0.85
H -0.59 -2.85 0.49
H -2.27 -3.33 0.23
H -1.45 -3.77 1.73
H 0.30 -2.42 5.36
H 1.34 -0.14 5.33
H -1.83 1.09 1.34
H -0.47 2.04 1.93
H -0.14 -0.31 0.04
H 1.67 2.06 0.56
H 1.89 0.51 1.33
H 3.17 1.08 -0.96
H 2.61 -0.55 -0.64
H 0.79 -0.39 -2.13
H 2.96 1.42 -3.26
H 2.89 -0.33 -3.42
H 0.79 -0.14 -4.74
H 2.02 0.89 -5.47
H -0.19 2.06 -5.22
H 1.10 2.86 -4.31
H 1.07 2.61 -1.95
H -1.44 1.16 -1.27
H -0.76 2.60 -0.52

Rotational constants (GHz): 0.671, 0.170, 0.157

## CC(C)c1nccnc1C[C@@H]1CC[C@H]2CCCO[C@@H]2C1, C17H26N2O

46
CC(C)c1nccnc1C[C@@H]1CC[C@H]2CCCO[C@@H]2C1 C17H26N2O
C -0.68 -3.53 1.29
C 0.43 -2.66 1.88
C 0.87 -3.19 3.24
C 1.61 -2.61 0.94
N 2.10 -3.79 0.56
C 3.16 -3.79 -0.26
C 3.73 -2.60 -0.69
N 3.26 -1.41 -0.31
C 2.20 -1.41 0.51
C 1.67 -0.06 0.91
C 0.44 0.37 0.10
C 0.77 0.55 -1.38
C -0.43 1.05 -2.17
C -0.99 2.34 -1.58
C -2.20 2.87 -2.34
C -2.77 4.09 -1.62
C -3.02 3.77 -0.16
O -1.84 3.31 0.48
C -1.35 2.12 -0.12
C -0.15 1.65 0.68
H -1.55 -3.53 1.96
H -1.00 -3.16 0.32
H -0.34 -4.55 1.17
H 0.05 -1.65 2.01
H 1.29 -4.19 3.14
H 0.02 -3.24 3.93
H 1.63 -2.55 3.69
H 3.55 -4.75 -0.57
H 4.58 -2.60 -1.36
H 2.47 0.67 0.75
H 1.42 -0.05 1.97
H -0.32 -0.42 0.17
H 1.59 1.28 -1.47
H 1.15 -0.38 -1.80
H -0.17 1.20 -3.22
H -1.22 0.28 -2.16
H -0.20 3.10 -1.60
H -2.96 2.08 -2.38
H -1.93 3.11 -3.37
H -3.70 4.42 -2.08
H -2.06 4.92 -1.68
H -3.34 4.64 0.40
H -3.80 3.00 -0.07
H -2.14 1.35 -0.07
H -0.44 1.50 1.72
H 0.61 2.44 0.67

Rotational constants (GHz): 0.702, 0.163, 0.148

## CC(C)c1ncn(C(=O)[C@@H](O)[C@H](Br)c2ccc3scnc3c2)n1, C15H15BrN4O2S

38
CC(C)c1ncn(C(=O)[C@@H](O)[C@H](Br)c2ccc3scnc3c2)n1 C15H15BrN4O2S
C -2.39 -0.92 -0.91
C -2.37 0.58 -0.62
C -3.76 1.12 -0.31
C -1.42 0.92 0.49
N -1.28 2.21 0.95
C -0.39 2.10 1.90
N 0.01 0.81 2.02
C 1.08 0.34 2.82
O 1.55 1.08 3.64
C 1.62 -1.06 2.56
O 0.64 -2.01 2.26
C 2.71 -1.06 1.45
Br 4.31 -0.14 2.09
C 2.24 -0.54 0.13
C 2.18 0.84 -0.15
C 1.61 1.32 -1.31
C 1.09 0.39 -2.22
S 0.30 0.65 -3.73
C 0.15 -1.07 -3.91
N 0.63 -1.80 -2.96
C 1.17 -0.99 -1.98
C 1.75 -1.46 -0.79
N -0.66 0.05 1.10
H -2.77 -1.46 -0.04
H -1.40 -1.30 -1.14
H -3.05 -1.12 -1.75
H -1.99 1.10 -1.51
H -4.42 0.95 -1.16
H -3.73 2.18 -0.09
H -4.18 0.60 0.56
H 0.02 2.88 2.51
H 2.10 -1.36 3.49
H 0.03 -1.62 1.60
H 3.01 -2.10 1.36
H 2.61 1.53 0.56
H 1.56 2.38 -1.50
H -0.33 -1.48 -4.79
H 1.79 -2.52 -0.60

Rotational constants (GHz): 0.305, 0.169, 0.131

## CC(C)c1ncn[nH]1, C5H9N3

17
CC(C)c1ncn[nH]1 C5H9N3
C 1.07 -1.13 -1.09
C 0.87 -0.06 -0.02
C 1.18 -0.61 1.37
C -0.53 0.46 -0.07
N -1.63 -0.25 0.13
C -2.62 0.67 -0.03
N -2.21 1.90 -0.32
N -0.87 1.73 -0.34
H 0.88 -0.74 -2.09
H 2.10 -1.50 -1.06
H 0.39 -1.96 -0.91
H 1.54 0.78 -0.23
H 0.50 -1.43 1.60
H 1.06 0.16 2.13
H 2.20 -0.98 1.41
H -3.66 0.44 0.06
H -0.27 2.51 -0.54

Rotational constants (GHz): 4.522, 1.409, 1.394

## CC(C)c1ncnc(/N=N\[C@@H](OC(F)(F)F)C(=O)c2cc[nH]c2)n1, C13H13F3N6O2

37
CC(C)c1ncnc(/N=N\[C@@H](OC(F)(F)F)C(=O)c2cc[nH]c2)n1 C13H13F3N6O2
C 1.59 -0.12 2.65
C 2.67 0.71 1.96
C 3.92 -0.12 1.69
C 2.13 1.26 0.67
N 2.09 2.58 0.51
C 1.55 2.99 -0.64
N 1.05 2.21 -1.59
C 1.17 0.92 -1.31
N 0.71 -0.01 -2.30
N -0.50 -0.19 -2.49
C -1.49 0.58 -1.68
O -2.77 0.24 -2.19
C -3.25 1.08 -3.13
F -2.42 1.21 -4.16
F -4.39 0.58 -3.56
F -3.47 2.30 -2.64
C -1.46 0.19 -0.19
O -1.21 1.06 0.62
C -1.72 -1.19 0.16
C -1.72 -1.73 1.48
C -1.97 -3.07 1.36
N -2.12 -3.36 0.02
C -1.97 -2.23 -0.72
N 1.71 0.37 -0.24
H 1.97 -0.48 3.61
H 1.33 -0.98 2.04
H 0.69 0.46 2.82
H 2.92 1.57 2.58
H 3.69 -0.96 1.04
H 4.31 -0.52 2.63
H 4.70 0.47 1.22
H 1.52 4.06 -0.81
H -1.30 1.65 -1.76
H -1.55 -1.18 2.39
H -2.05 -3.84 2.10
H -2.31 -4.26 -0.36
H -2.05 -2.24 -1.79

Rotational constants (GHz): 0.344, 0.188, 0.140

## CC(C)c1nn[nH]n1, C4H8N4

16
CC(C)c1nn[nH]n1 C4H8N4
C -0.60 0.47 1.67
C -0.68 -0.25 0.32
C -0.35 -1.74 0.48
C 0.24 0.38 -0.66
N 1.59 0.43 -0.50
N 2.06 1.06 -1.55
N 1.01 1.36 -2.29
N -0.15 0.96 -1.79
H -1.28 0.02 2.38
H 0.41 0.40 2.07
H -0.85 1.52 1.56
H -1.69 -0.15 -0.08
H 0.66 -1.86 0.85
H -0.43 -2.26 -0.47
H -1.04 -2.20 1.18
H 1.10 1.85 -3.16

Rotational constants (GHz): 4.569, 1.432, 1.420